# Conformers (calculated, isolated molecules, atoms numbered as in the SMILES, hydrogens last, from a machine-learned potential, ±0.4 kJ/mol)

## COc1cnc(C#N)c2cc(CF)c(F)c(NN)c12

conformer: shape | relative energy (kJ/mol)
- 1: C1-O2-C3-C4 0°; C10-C11-C12-F13 2°; C14-C16-N17-N18 48°; C16-N17-N18-H28 32° | 0.0
- 2: C1-O2-C3-C4 0°; C10-C11-C12-F13 111°; C14-C16-N17-N18 48°; C16-N17-N18-H28 33° | 0.4
- 3: C1-O2-C3-C4 98°; C10-C11-C12-F13 0°; C14-C16-N17-N18 115°; C16-N17-N18-H28 82° | 11.1
- 4: C1-O2-C3-C4 77°; C10-C11-C12-F13 1°; C14-C16-N17-N18 42°; C16-N17-N18-H28 34° | 11.9

## COc1cnc(C#N)cc1C(F)(F)C(C)(C)C

- 1: C1-O2-C3-C4 1°; C9-C10-C11-F12 -142°; C10-C11-C14-C15 60° | 0.0
- 2: C1-O2-C3-C4 76°; C9-C10-C11-F12 -141°; C10-C11-C14-C15 62° | 7.2

## COc1cnc(C(C)=O)c(C(F)(F)F)c1

- 1: C1-O2-C3-C4 -179°; N5-C6-C7-C8 20°; C6-C10-C11-F12 167° | 0.0
- 2: C1-O2-C3-C4 -179°; N5-C6-C7-C8 8°; C6-C10-C11-F12 174° | 0.4
- 3: C1-O2-C3-C4 -1°; N5-C6-C7-C8 -22°; C6-C10-C11-F12 -165° | 1.0

## COc1cnc([C@@H](CO)C(C)=O)nc1

- 1: C1-O2-C3-C4 179°; N5-C6-C7-C8 145°; C6-C7-C8-O9 72°; C7-C8-O9-H22 -56°; C6-C7-C10-C11 -177°; hydrogen bond O9-H···N13 2.06 Å | 0.0
- 2: C1-O2-C3-C4 0°; N5-C6-C7-C8 104°; C6-C7-C8-O9 -172°; C7-C8-O9-H22 -65°; C6-C7-C10-C11 47°; hydrogen bond O9-H···O12 2.08 Å | 1.6
- 3: C1-O2-C3-C4 1°; N5-C6-C7-C8 -108°; C6-C7-C8-O9 58°; C7-C8-O9-H22 62°; C6-C7-C10-C11 72°; hydrogen bond O9-H···O12 2.10 Å | 2.3
- 4: C1-O2-C3-C4 -2°; N5-C6-C7-C8 69°; C6-C7-C8-O9 57°; C7-C8-O9-H22 62°; C6-C7-C10-C11 73°; hydrogen bond O9-H···O12 2.11 Å | 3.0

## COc1cnc(C(N)=O)c2cnc([Si](C)(C)C)nc12

- 1: C1-O2-C3-C4 0°; N5-C6-C7-N8 0°; C6-C7-N8-H24 180°; N12-C13-Si14-C15 179° | 0.0
- 2: C1-O2-C3-C4 1°; N5-C6-C7-N8 2°; C6-C7-N8-H24 -2°; N12-C13-Si14-C15 27° | 1.2
- 3: C1-O2-C3-C4 142°; N5-C6-C7-N8 5°; C6-C7-N8-H24 -177°; N12-C13-Si14-C15 -175° | 4.8
- 4: C1-O2-C3-C4 144°; N5-C6-C7-N8 5°; C6-C7-N8-H24 -177°; N12-C13-Si14-C15 108° | 7.1

## COc1cnc([C@@H](S)c2csnc2CCO)nc1

- 1: C1-O2-C3-C4 -2°; N5-C6-C7-S8 -78°; C6-C7-S8-H24 58°; C6-C7-C9-C10 -125°; N12-C13-C14-C15 -14°; hydrogen bond O16-H···N12 2.11 Å | 0.0
- 2: C1-O2-C3-C4 179°; N5-C6-C7-S8 111°; C6-C7-S8-H24 53°; C6-C7-C9-C10 -115°; N12-C13-C14-C15 72°; hydrogen bond O16-H···N12 2.14 Å | 1.1
- 3: C1-O2-C3-C4 0°; N5-C6-C7-S8 116°; C6-C7-S8-H24 51°; C6-C7-C9-C10 -104°; N12-C13-C14-C15 50°; hydrogen bond O16-H···N12 2.05 Å | 2.3
- 4: C1-O2-C3-C4 -180°; N5-C6-C7-S8 180°; C6-C7-S8-H24 178°; C6-C7-C9-C10 129°; N12-C13-C14-C15 16°; hydrogen bond O16-H···N12 2.11 Å | 4.9
- 5: C1-O2-C3-C4 1°; N5-C6-C7-S8 144°; C6-C7-S8-H24 34°; C6-C7-C9-C10 111°; N12-C13-C14-C15 -63°; hydrogen bond O16-H···N12 2.08 Å | 11.3